Relaxed molecules, calculated positions (Å). Atoms in no particular order

21
C8H6F3NO3
C -1.159 -0.170 -0.798
F 0.397 -2.929 1.934
C -1.377 -2.527 -0.153
O 0.717 -1.721 -0.668
H -1.377 2.612 0.345
C 1.488 2.212 -1.187
H -2.112 0.024 -0.311
H 0.889 4.054 -0.215
F 1.774 -1.281 1.876
C -0.512 2.286 -0.203
O 0.890 0.996 -1.365
C 0.501 -1.614 2.079
H -1.353 -0.480 -1.825
C -0.478 -1.351 -0.094
H 1.198 -0.918 -0.910
H 2.467 2.318 -1.613
O -0.339 -0.926 1.268
F 0.192 -1.296 3.324
N -2.143 -3.388 -0.236
C 0.674 3.037 -0.492
C -0.335 1.062 -0.752

SMILES: N#C[C@@](O)(Cc1ccco1)OC(F)(F)F

25
C7H14N2O2
N 2.386 -1.556 -0.040
H -1.228 0.229 -2.353
C 1.527 2.638 0.335
H 1.027 3.192 -0.457
H -2.789 -0.964 -0.910
H -0.389 -1.132 -1.604
C -1.610 -1.034 0.835
H -3.561 -0.982 1.723
H 1.562 -1.220 -1.922
C -2.521 -0.830 2.014
H 3.032 -0.324 -1.589
C -0.845 -0.161 -1.409
H 2.925 -1.057 0.656
C 1.306 0.565 -0.758
H -2.430 0.203 2.351
O -0.614 -1.722 0.910
C -2.010 -0.346 -0.453
H -2.465 0.617 -0.220
N 0.067 0.817 -0.847
C 2.093 -0.662 -1.156
H -2.250 -1.504 2.820
H 2.335 3.222 0.762
H 0.792 2.382 1.096
O 2.139 1.463 -0.185
H 1.518 -1.834 0.401

SMILES: CO/C(CN)=N/CCC(C)=O